## Reaction energies, computed (gas phase, 298.15 K, ±0.05 eV)

| reaction | reaction enthalpy (eV) | Gibbs energy of reaction (eV) |
| --- | --- | --- |
| FCOc1ncnc(NCC2Cc3ccnnc3C(Cl)C2)n1 + O (water) ⇌ OC1CC(CNc2ncnc(OCF)n2)Cc2ccnnc21 + Cl (hydrogen chloride) | 0.095 | 0.117 |
| FCOc1ncnc(NCC2Cc3ccnnc3C(Cl)C2)n1 ⇌ FCOc1ncnc(NCC2C=Cc3nnccc3C2)n1 + Cl (hydrogen chloride) | 0.467 | -0.012 |